Torsional profiles, computed (isolated molecules, the rest relaxed at each angle, atoms numbered as in the SMILES, hydrogens last, machine-learned potential, ±0.4 kJ/mol)

C[C@@H](N=O)c1ccccc1:

C1-C2-N3-O4 angle (degrees),torsional energy (kJ/mol)
-150,3
-120,0
-90,1
-60,6
-30,6
0,2
30,3
60,6
90,6
120,5
150,7
180,9

C=C(C)C1=C[C@@H](CCl)C1:

C1-C2-C4-C5 angle (degrees),torsional energy (kJ/mol)
-150,7
-120,21
-90,24
-60,17
-30,13
0,13
30,13
60,17
90,24
120,20
150,6
180,0

O=C1C[C@@H]1c1ccc(C(F)(F)F)cc1:

C7-C8-C9-F10 angle (degrees),torsional energy (kJ/mol)
-150,0
-120,0
-90,0
-60,0
-30,0
0,0
30,0
60,0
90,0
120,0
150,0
180,0